Reaction enthalpies from bond strengths (computed, gas phase, 298.15 K, bond dissociation enthalpies in kcal/mol, ±0.5 kcal/mol)

CC(C=O)CCN + chloromethane, CCl -> CC(C)C=O + NCCCl: ΔH -2.3 kcal/mol
  broken: C-C in CC(C=O)CCN 79.2, C-Cl in chloromethane, CCl 83.6
  formed: C-C in CC(C)C=O 79.1, C-Cl in NCCCl 86.0

N#CC1CCCC1CN + chlorine, ClCl -> N#CC1CC(Cl)CC1CN + hydrogen chloride, Cl: ΔH -31.1 kcal/mol
  broken: C-H in N#CC1CCCC1CN 96.8, Cl-Cl in chlorine, ClCl 57.8
  formed: C-Cl in N#CC1CC(Cl)CC1CN 82.7, H-Cl in hydrogen chloride, Cl 103.0